Calculated deprotonation enthalpies (gas phase, 298.15 K, machine-learned potential, ±0.02 eV)

Sc1cnc(-c2ccccc2)nc1

ion formed: atom | deprotonation enthalpy (eV)
[S-]c1cnc(-c2ccccc2)nc1: S | 14.120

Sc1cnc(S)nc1

[S-]c1cnc(S)nc1: S | 14.155
[S-]c1ncc(S)cn1: S | 14.485

Sc1ncc(-c2ccccc2)cn1

[S-]c1ncc(-c2ccccc2)cn1: S | 14.594

Sc1ncc(Cc2ccccc2)cn1

[S-]c1ncc(Cc2ccccc2)cn1: S | 14.698

Sc1ncc(Cl)cn1

[S-]c1ncc(Cl)cn1: S | 14.490